Computed enthalpies of homolysis (gas phase, 298.15 K, ±2 kJ/mol)

NC(=O)C1CCOCC1

bond	radicals formed	enthalpy of homolysis (kJ/mol)
N-H	[NH]C(=O)C1CCOCC1 + [H]	467
C-H	NC(=O)C1[CH]COCC1 + [H]	422
C-N	[NH2] + O=[C]C1CCOCC1	411
C-H	NC(=O)C1C[CH]OCC1 + [H]	401
C-H	NC(=O)[C]1CCOCC1 + [H]	384
C-C	N[C]=O + [CH]1CCOCC1	359

CCc1ccccc1C1CC1

bond	radicals formed	enthalpy of homolysis (kJ/mol)
C-H	CCc1cc[c]cc1C1CC1 + [H]	471
C-H	CCc1c[c]ccc1C1CC1 + [H]	471
C-H	CCc1[c]cccc1C1CC1 + [H]	469
C-H	CCc1ccc[c]c1C1CC1 + [H]	467
C-C	CCc1[c]cccc1 + [CH]1CC1	465
C-H	CCc1ccccc1C1[CH]C1 + [H]	454
C-H	[CH2]Cc1ccccc1C1CC1 + [H]	423
C-C	[CH2]C + [c]1ccccc1C1CC1	420
C-H	CCc1ccccc1[C]1CC1 + [H]	403
C-H	C[CH]c1ccccc1C1CC1 + [H]	365
C-C	[CH3] + [CH2]c1ccccc1C1CC1	322

NCC1CC(c2ccccc2)CO1

bond	radicals formed	enthalpy of homolysis (kJ/mol)
C-H	NCC1CC(c2cc[c]cc2)CO1 + [H]	472
C-H	NCC1CC(c2[c]cccc2)CO1 + [H]	471
C-H	NCC1CC(c2c[c]ccc2)CO1 + [H]	471
N-H	[NH]CC1CC(c2ccccc2)CO1 + [H]	423
C-C	NCC1C[CH]CO1 + [c]1ccccc1	423
C-H	NCC1[CH]C(c2ccccc2)CO1 + [H]	411
C-H	NC[C]1CC(c2ccccc2)CO1 + [H]	394
C-H	NCC1CC(c2ccccc2)[CH]O1 + [H]	391
C-H	N[CH]C1CC(c2ccccc2)CO1 + [H]	386
C-N	[NH2] + [CH2]C1CC(c2ccccc2)CO1	368
C-H	NCC1C[C](c2ccccc2)CO1 + [H]	357
C-C	[CH2]N + [CH]1CC(c2ccccc2)CO1	334

c1ccc(Cc2ccc3ccccc3c2)cc1

bond	radicals formed	enthalpy of homolysis (kJ/mol)
C-H	[c]1c(Cc2ccccc2)ccc2ccccc12 + [H]	473
C-H	[c]1cccc2cc(Cc3ccccc3)ccc12 + [H]	473
C-H	[c]1cccc2ccc(Cc3ccccc3)cc12 + [H]	473
C-H	[c]1cc(Cc2ccccc2)cc2ccccc12 + [H]	472
C-H	[c]1ccc(Cc2ccc3ccccc3c2)cc1 + [H]	472
C-H	[c]1ccc2cc(Cc3ccccc3)ccc2c1 + [H]	472
C-H	[c]1ccc2ccc(Cc3ccccc3)cc2c1 + [H]	471
C-H	[c]1cc2ccccc2cc1Cc1ccccc1 + [H]	471
C-H	[c]1ccccc1Cc1ccc2ccccc2c1 + [H]	471
C-H	[c]1cccc(Cc2ccc3ccccc3c2)c1 + [H]	471
C-C	[CH2]c1ccccc1 + [c]1ccc2ccccc2c1	382
C-C	[c]1ccccc1 + [CH2]c1ccc2ccccc2c1	376
C-H	[CH](c1ccccc1)c1ccc2ccccc2c1 + [H]	347

COC(=O)CC(C)(C)CO

bond	radicals formed	enthalpy of homolysis (kJ/mol)
O-H	COC(=O)CC(C)(C)C[O] + [H]	444
C-H	[CH2]C(C)(CO)CC(=O)OC + [H]	430
C-O	C[O] + CC(C)(CO)C[C]=O	427
C-H	[CH2]OC(=O)CC(C)(C)CO + [H]	417
C-O	[CH2]C(C)(C)CC(=O)OC + [OH]	410
C-H	COC(=O)CC(C)(C)[CH]O + [H]	404
C-C	CO[C]=O + [CH2]C(C)(C)CO	401
C-H	COC(=O)[CH]C(C)(C)CO + [H]	401
C-O	[CH3] + CC(C)(CO)CC([O])=O	370
C-C	COC(=O)C[C](C)CO + [CH3]	369
C-C	COC(=O)C[C](C)C + [CH2]O	361
C-C	[CH2]C(=O)OC + C[C](C)CO	360

CCOc1ncc(C=CC(=O)Nc2ccc3nsnc3c2)cc1O

bond	radicals formed	enthalpy of homolysis (kJ/mol)
C-C	CCOc1nc[c]cc1O + [CH]=CC(=O)Nc1ccc2nsnc2c1	501
C-H	CCOc1ncc(C=CC(=O)Nc2[c]c3nsnc3cc2)cc1O + [H]	483
C-H	CCOc1ncc(C=CC(=O)Nc2c[c]c3nsnc3c2)cc1O + [H]	481
C-O	CCOc1[c]cc(C=CC(=O)Nc2ccc3nsnc3c2)cn1 + [OH]	479
C-H	CCOc1ncc(C=CC(=O)Nc2ccc3nsnc3c2)[c]c1O + [H]	478
C-H	CCOc1ncc(C=CC(=O)Nc2[c]cc3nsnc3c2)cc1O + [H]	472
C-H	CCOc1ncc(C=[C]C(=O)Nc2ccc3nsnc3c2)cc1O + [H]	461
C-N	CCOc1ncc(C=CC([NH])=O)cc1O + [c]1ccc2nsnc2c1	461
C-H	CCOc1n[c]c(C=CC(=O)Nc2ccc3nsnc3c2)cc1O + [H]	460
C-O	CC[O] + O=C(C=Cc1cn[c]c(O)c1)Nc1ccc2nsnc2c1	444
C-H	CCOc1ncc([C]=CC(=O)Nc2ccc3nsnc3c2)cc1O + [H]	436
C-H	[CH2]COc1ncc(C=CC(=O)Nc2ccc3nsnc3c2)cc1O + [H]	431
C-C	[CH]=Cc1cnc(OCC)c(O)c1 + O=[C]Nc1ccc2nsnc2c1	427
C-H	C[CH]Oc1ncc(C=CC(=O)Nc2ccc3nsnc3c2)cc1O + [H]	409
N-H	CCOc1ncc(C=CC(=O)[N]c2ccc3nsnc3c2)cc1O + [H]	401
C-C	[CH3] + [CH2]Oc1ncc(C=CC(=O)Nc2ccc3nsnc3c2)cc1O	378
O-H	CCOc1ncc(C=CC(=O)Nc2ccc3nsnc3c2)cc1[O] + [H]	371
C-N	CCOc1ncc(C=C[C]=O)cc1O + [NH]c1ccc2nsnc2c1	342
C-O	[CH2]C + [O]c1ncc(C=CC(=O)Nc2ccc3nsnc3c2)cc1O	272

C=CCC(=O)CCO

bond	radicals formed	enthalpy of homolysis (kJ/mol)
C-H	[CH]=CCC(=O)CCO + [H]	465
C-H	C=[C]CC(=O)CCO + [H]	454
O-H	C=CCC(=O)CC[O] + [H]	450
C-O	[CH2]CC(=O)CC=C + [OH]	403
C-H	C=CCC(=O)C[CH]O + [H]	396
C-C	[CH]=C + [CH2]C(=O)CCO	394
C-H	C=CCC(=O)[CH]CO + [H]	393
C-C	C=CC[C]=O + [CH2]CO	361
C-C	[CH2]C(=O)CC=C + [CH2]O	348
C-H	C=C[CH]C(=O)CCO + [H]	346
C-C	[CH2]C=C + O=[C]CCO	292